A relaxed molecule, computed positions (bohr). Atoms in the order of the SMILES, hydrogens last

## CN(C)/C=N/OC(=O)CO

Positions:
C1 3.511 -2.431 0.163
N2 2.463 -1.533 -2.202
C3 2.896 -3.100 -4.404
C4 0.324 -0.135 -2.116
N5 -0.637 0.605 -0.007
O6 -2.728 2.213 -0.633
C7 -3.844 3.202 1.426
O8 -5.632 4.578 1.152
C9 -2.811 2.545 4.005
O10 -4.223 3.786 5.867
H11 2.379 -3.965 0.963
H12 3.557 -0.887 1.516
H13 5.421 -3.104 -0.180
H14 4.919 -3.335 -4.686
H15 2.035 -4.969 -4.206
H16 2.106 -2.184 -6.065
H17 -0.517 0.387 -3.912
H18 -2.888 0.500 4.249
H19 -0.825 3.091 4.088
H20 -5.509 4.727 4.981

Bonds of each atom but hydrogen, with their lengths:
C1: N2 2.738, H11 2.068, H12 2.053, H13 2.054
N2: C1 2.738, C3 2.737, C4 2.557
C3: N2 2.737, H14 2.056, H15 2.067, H16 2.055
C4: N2 2.557, N5 2.433, H17 2.051
N5: C4 2.433, O6 2.711
O6: N5 2.711, C7 2.542
C7: O6 2.542, O8 2.273, C9 2.855
O8: C7 2.273
C9: C7 2.855, O10 2.646, H18 2.061, H19 2.061
O10: C9 2.646, H20 1.823

Double bonds: C4=N5, C7=O8